# Calculated bonds broken and formed (isolated molecules, 298.15 K, bond dissociation enthalpies in kJ/mol, machine-learned potential, ±1.9 kJ/mol)

C=NOC(=O)CN + water, O -> NCO + C=NOC=O; broken C-C in C=NOC(=O)CN 354.0, O-H in water, O 496.4; formed C-O in NCO 386.6, C-H in C=NOC=O 412.6; ΔH 850.4 - 799.2 = 51.2 kJ/mol